## Effects of one substituent, calculated (isolated molecules, 298.15 K, from a machine-learned potential, ±2 kJ/mol)

### Bond dissociation enthalpy

| substituent | molecule | product | bond dissociation enthalpy (kJ/mol) |
| --- | --- | --- | --- |
| amino | NC(=O)c1cc2cccc(N)c2[nH]1 | NC(=O)C1=Cc2cccc(N)c2[N]1 + [H] | 358 |
| cyclopropyl | NC(=O)c1cc2cccc(C3CC3)c2[nH]1 | NC(=O)C1=Cc2cccc(C3CC3)c2[N]1 + [H] | 380 |
| methylthio | CSc1cccc2cc(C(N)=O)[nH]c12 | CSc1cccc2c1[N]C(C(N)=O)=C2 + [H] | 384 |
| aminomethyl | NCc1cccc2cc(C(N)=O)[nH]c12 | NCc1cccc2c1[N]C(C(N)=O)=C2 + [H] | 390 |
| hydroxymethyl | NC(=O)c1cc2cccc(CO)c2[nH]1 | NC(=O)C1=Cc2cccc(CO)c2[N]1 + [H] | 395 |

| substituent | molecule | product | bond dissociation enthalpy (kJ/mol) |
| --- | --- | --- | --- |
| methyl | CCC(=O)c1cccc(C(=O)OC)c1 | CCC(=O)c1c[c]cc(C(=O)OC)c1 + [H] | 473 |
| H | COC(=O)c1cccc(C(C)=O)c1 | COC(=O)c1c[c]cc(C(C)=O)c1 + [H] | 473 |
| amino | COC(=O)c1cccc(C(=O)CN)c1 | COC(=O)c1c[c]cc(C(=O)CN)c1 + [H] | 473 |
| methoxycarbonyl | COC(=O)CC(=O)c1cccc(C(=O)OC)c1 | COC(=O)CC(=O)c1c[c]cc(C(=O)OC)c1 + [H] | 473 |
| bromo | COC(=O)c1cccc(C(=O)CBr)c1 | COC(=O)c1c[c]cc(C(=O)CBr)c1 + [H] | 474 |

### Proton affinity

| substituent | molecule | product | proton affinity (kJ/mol) |
| --- | --- | --- | --- |
| trifluoromethyl | COc1cnc(C(F)(F)F)cn1 | COc1cnc(C(F)(F)F)c[nH+]1 | 851 |
| fluoro | COc1cnc(F)cn1 | COc1cnc(F)c[nH+]1 | 860 |
| acetoxy | COc1cnc(OC(C)=O)cn1 | COc1cnc(OC(C)=O)c[nH+]1 | 890 |
| vinyl | C=Cc1cnc(OC)cn1 | C=Cc1c[nH+]c(OC)cn1 | 897 |
| amino | COc1cnc(N)cn1 | COc1cnc(N)c[nH+]1 | 912 |